Acidities of OCO, computed (gas phase, 298.15 K, from a machine-learned potential, ±1.5 kJ/mol)

ion formed: atom; deprotonation enthalpy (kJ/mol)
[O-]CO: O; 1537